# Proton affinities of CCc1ccc2cc(C(N)=O)oc2c1 (computed, isolated molecules, 298.15 K, from a machine-learned potential, ±0.03 eV)

{"ion_formed": "CCc1ccc2cc(C(N)=[OH+])oc2c1", "atom": "O", "proton_affinity_ev": 9.309}